## Enthalpies of homolysis, computed (gas phase, 298.15 K, some bonds left out, ±0.6 kcal/mol)

### O=CC(CCO)COC(F)(F)F

| bond | radicals formed | enthalpy of homolysis (kcal/mol) |
| --- | --- | --- |
| C-C | [CH]=O + OCC[CH]COC(F)(F)F | 81.2 |
| C-C | O=C[CH]COC(F)(F)F + [CH2]CO | 82.1 |
| C-C | [CH2]C(C=O)COC(F)(F)F + [CH2]O | 87.4 |
| C-C | O=C[CH]CCO + [CH2]OC(F)(F)F | 79.3 |
| C-O | [CH2]C(C=O)CCO + [O]C(F)(F)F | 98.0 |
| C-O | [O]CC(C=O)CCO + F[C](F)F | 103.7 |
| C-F | O=CC(CCO)CO[C](F)F + [F] | 128.0 |
| C-H | O=[C]C(CCO)COC(F)(F)F + [H] | 89.2 |
| C-H | O=C[C](CCO)COC(F)(F)F + [H] | 88.6 |
| C-H | O=CC([CH]CO)COC(F)(F)F + [H] | 99.9 |
| C-H | O=CC(C[CH]O)COC(F)(F)F + [H] | 93.9 |
| O-H | [O]CCC(C=O)COC(F)(F)F + [H] | 104.7 |
| C-H | O=CC([CH]OC(F)(F)F)CCO + [H] | 99.0 |

### O=CC(CCO)Cc1ccc(F)cc1

| bond | radicals formed | enthalpy of homolysis (kcal/mol) |
| --- | --- | --- |
| C-C | [CH]=O + OCC[CH]Cc1ccc(F)cc1 | 82.1 |
| C-C | O=C[CH]Cc1ccc(F)cc1 + [CH2]CO | 79.7 |
| C-C | [CH2]C(C=O)Cc1ccc(F)cc1 + [CH2]O | 87.1 |
| C-O | [CH2]CC(C=O)Cc1ccc(F)cc1 + [OH] | 94.0 |
| C-C | O=C[CH]CCO + [CH2]c1ccc(F)cc1 | 66.7 |
| C-C | [CH2]C(C=O)CCO + Fc1cc[c]cc1 | 103.1 |
| C-F | O=CC(CCO)Cc1cc[c]cc1 + [F] | 126.5 |
| C-H | O=[C]C(CCO)Cc1ccc(F)cc1 + [H] | 89.2 |
| C-H | O=C[C](CCO)Cc1ccc(F)cc1 + [H] | 86.8 |
| C-H | O=CC([CH]CO)Cc1ccc(F)cc1 + [H] | 98.2 |
| C-H | O=CC(C[CH]O)Cc1ccc(F)cc1 + [H] | 94.5 |
| O-H | [O]CCC(C=O)Cc1ccc(F)cc1 + [H] | 105.5 |
| C-H | O=CC([CH]c1ccc(F)cc1)CCO + [H] | 88.2 |
| C-H | O=CC(CCO)Cc1[c]cc(F)cc1 + [H] | 112.8 |
| C-H | O=CC(CCO)Cc1c[c]c(F)cc1 + [H] | 115.2 |